Electron affinities of radicals, computed (gas phase, 298.15 K, ±0.02 eV)

| radical | anion | electron affinity (eV) |
| --- | --- | --- |
| CCCC1=N[N]N=N1 | CCCc1nn[n-]n1 | 3.899 |